**Bond dissociation enthalpies (computed, isolated molecules, 298.15 K, ±0.4 kcal/mol)**

**O=C(Cl)CCF**

bond  radicals formed                      bond dissociation enthalpy (kcal/mol)
C-Cl  O=[C]CCF + chlorine atom ([Cl])      84.2
C-C   O=[C]Cl + [CH2]CF                    86.2
C-C   [CH2]C(=O)Cl + [CH2]F                86.3
C-H   O=C(Cl)[CH]CF + hydrogen atom ([H])  94.8
C-H   O=C(Cl)C[CH]F + hydrogen atom ([H])  100.0
C-F   [CH2]CC(=O)Cl + fluorine atom ([F])  111.4

**O=C(Cl)CCO**

bond  radicals formed                          bond dissociation enthalpy (kcal/mol)
C-C   [CH2]C(=O)Cl + [CH2]O                    83.9
C-Cl  O=[C]CCO + chlorine atom ([Cl])          84.6
C-C   O=[C]Cl + [CH2]CO                        88.5
C-H   O=C(Cl)[CH]CO + hydrogen atom ([H])      95.5
C-O   [CH2]CC(=O)Cl + hydroxyl radical ([OH])  95.5
C-H   O=C(Cl)C[CH]O + hydrogen atom ([H])      95.8
O-H   [O]CCC(=O)Cl + hydrogen atom ([H])       107.3

**O=C(Cl)COC(F)(F)F**

bond  radicals formed                             bond dissociation enthalpy (kcal/mol)
C-C   O=[C]Cl + [CH2]OC(F)(F)F                    82.0
C-Cl  O=[C]COC(F)(F)F + chlorine atom ([Cl])      83.6
C-O   [CH2]C(=O)Cl + [O]C(F)(F)F                  88.7
C-H   O=C(Cl)[CH]OC(F)(F)F + hydrogen atom ([H])  91.4
C-O   [O]CC(=O)Cl + F[C](F)F                      103.3
C-F   O=C(Cl)CO[C](F)F + fluorine atom ([F])      127.6